# Enthalpies of isomers of C14H11N3OS2, computed (isolated molecules, 298.15 K, from a machine-learned potential, ±1.3 kJ/mol)

isomer: ΔH relative to the lowest isomer listed (kJ/mol)
N#C[C@H]1SCCCS[C@@H]1C#Cc1cc2nocc2cn1: 0
N#C[C@H]1SCCCS[C@H]1C#Cc1cc2nocc2cn1: 5